Distorted molecules, computed positions (Å) and forces (meV/Å, ±9). Atoms in the order of the SMILES, hydrogens last

COC(=O)/C(=C/CC(=O)O)C1CC1

Energy above the relaxed shape: 8879 meV

Positions:
C1 -0.135 2.712 2.712
O2 0.113 1.706 2.165
C3 -0.559 1.410 0.923
O4 -1.509 2.268 0.617
C5 -0.462 0.048 0.267
C6 -1.379 -0.379 -0.443
C7 -1.329 -1.544 -1.274
C8 -0.888 -1.417 -2.725
O9 0.099 -1.916 -3.276
O10 -1.983 -0.561 -3.461
C11 0.788 -0.436 0.791
C12 2.334 -0.196 0.546
C13 1.666 -1.341 -0.296
H14 -1.106 3.030 3.043
H15 0.254 3.679 2.165
H16 0.597 2.924 3.620
H17 -2.060 0.523 -0.626
H18 -2.277 -1.976 -1.288
H19 -0.506 -2.415 -0.745
H20 -1.700 -0.735 -4.352
H21 0.774 -1.188 1.831
H22 2.264 0.708 -0.012
H23 2.887 -0.177 1.343
H24 2.264 -2.323 0.195
H25 1.480 -1.298 -1.154

Forces:
C1 820 16289 7674
O2 2172 -14774 -9449
C3 -6575 5126 841
O4 4690 -3699 879
C5 6883 5081 6684
C6 -4829 1971 -4457
C7 3550 -4091 592
C8 16 774 -2058
O9 -3504 1861 1514
O10 3106 -2500 2259
C11 3990 -8177 1675
C12 -7283 1447 -6455
C13 5498 -1991 18004
H14 -971 -626 3
H15 -930 -1162 99
H16 -1471 -1106 -1070
H17 -29 -1882 -84
H18 -1560 -1026 -232
H19 -2556 2595 -1623
H20 31 214 -954
H21 -695 2414 -2902
H22 1212 902 -432
H23 3204 -713 4068
H24 -2492 2129 -1900
H25 -2277 943 -12677

COC(=O)[C@H]1O[C@@H]1NC(C)=O

Energy above the relaxed shape: 286 meV

Positions:
C1 -1.986 -1.999 2.828
O2 -1.571 -1.459 1.566
C3 -0.420 -1.949 1.109
O4 0.253 -2.775 1.671
C5 -0.014 -1.328 -0.188
O6 -1.033 -0.772 -1.028
C7 -0.126 0.118 -0.396
N8 0.818 0.761 -1.286
C9 0.855 2.174 -1.234
C10 1.790 2.759 -2.260
O11 0.238 2.859 -0.447
H12 -2.082 -3.079 2.759
H13 -2.943 -1.539 3.036
H14 -1.262 -1.751 3.598
H15 0.767 -1.881 -0.696
H16 -0.547 0.753 0.369
H17 1.238 0.285 -1.959
H18 1.278 3.575 -2.763
H19 2.129 2.032 -2.995
H20 2.655 3.173 -1.745

Forces:
C1 -17 -2 -28
O2 0 2 12
C3 -3 -10 -1
O4 -10 4 -7
C5 -82 -69 50
O6 -25 -3 144
C7 844 -288 -1138
N8 -3574 3982 5349
C9 501 -971 -700
C10 0 146 0
O11 73 -621 -116
H12 4 6 1
H13 -5 2 9
H14 21 -2 15
H15 1 24 9
H16 165 149 -161
H17 2093 -2386 -3442
H18 23 18 -15
H19 -14 6 24
H20 4 12 -4

COC[C@H](O)/C=C\c1ccc(OC)cc1

Energy above the relaxed shape: 2476 meV

Positions:
C1 -4.517 -2.427 -1.370
O2 -3.718 -1.453 -0.852
C3 -2.572 -1.244 -1.792
C4 -1.655 -0.163 -1.241
O5 -2.408 1.000 -0.982
C6 -0.538 0.273 -2.204
C7 0.638 0.545 -1.836
C8 1.161 0.758 -0.533
C9 0.413 1.358 0.581
C10 0.963 1.405 1.770
C11 2.225 1.135 1.993
O12 2.781 1.262 3.353
C13 4.052 0.901 3.667
C14 3.128 0.618 1.049
C15 2.519 0.396 -0.228
H16 -4.911 -2.103 -2.232
H17 -3.997 -3.414 -1.406
H18 -5.264 -2.627 -0.562
H19 -2.999 -1.032 -2.722
H20 -1.911 -2.184 -1.882
H21 -1.254 -0.476 -0.313
H22 -3.217 0.737 -0.593
H23 -0.826 0.054 -3.279
H24 1.312 0.683 -2.763
H25 -0.571 1.607 0.338
H26 0.467 1.869 2.646
H27 4.185 -0.091 3.385
H28 4.802 1.446 3.018
H29 4.249 1.199 4.648
H30 4.128 0.251 1.191
H31 3.111 -0.139 -1.007

Forces:
C1 100 -3013 4399
O2 3519 1598 -509
C3 1007 -1712 2397
C4 -608 1077 -1147
O5 594 1189 -516
C6 -6391 -3339 -1737
C7 4984 1508 -2322
C8 1836 663 3535
C9 569 -2227 -5395
C10 -2417 2616 4147
C11 7917 -2091 3039
O12 -4368 1386 -1702
C13 1644 1523 -3141
C14 -2647 -242 -2023
C15 -90 -82 -277
H16 -1767 543 -3344
H17 -94 607 -676
H18 -10 370 -993
H19 -446 599 -1588
H20 -1275 948 188
H21 656 -736 883
H22 -1269 -447 642
H23 653 720 1240
H24 -422 -85 1901
H25 -1405 672 133
H26 -79 -483 -693
H27 599 -2175 429
H28 -498 -177 561
H29 138 -129 1615
H30 60 272 386
H31 -491 646 568

CC(=O)N/C=C\C=C\N

Energy above the relaxed shape: 493 meV

Positions:
C1 -2.498 -0.902 2.335
C2 -2.484 -0.667 0.831
O3 -3.393 -0.898 0.100
N4 -1.229 -0.312 0.342
C5 -1.011 -0.061 -0.972
C6 0.198 0.241 -1.512
C7 1.418 0.443 -0.730
C8 2.586 0.833 -1.372
N9 3.782 1.137 -0.717
H10 -3.487 -0.481 2.724
H11 -2.488 -1.990 2.555
H12 -1.676 -0.434 2.841
H13 -0.482 -0.209 1.012
H14 -1.897 -0.239 -1.592
H15 0.208 0.400 -2.596
H16 1.423 0.294 0.246
H17 2.576 1.024 -2.447
H18 3.839 0.740 0.157
H19 4.610 0.967 -1.259

Forces:
C1 -2000 6 149
C2 2386 -480 1031
O3 -1697 -35 -875
N4 -582 1 1836
C5 423 -195 -2017
C6 -467 220 290
C7 1294 1086 -6026
C8 -1419 -270 885
N9 -503 736 -2217
H10 1399 -606 -400
H11 -38 674 -280
H12 334 251 238
H13 -187 67 -190
H14 475 237 274
H15 203 -71 541
H16 40 -638 4284
H17 23 -113 350
H18 275 -881 2181
H19 39 9 -52